Vibrations, computed (gas phase, harmonic):

CO[C@@]1(CSC)C[C@H]([N+](=O)[O-])[C@](CCO)([N+](=O)[O-])C1, C10H18N2O6S

Harmonic vibrations (cm^-1): 31, 47, 49, 64, 70, 81, 94, 115, 125, 136, 156, 178, 188, 196, 207, 228, 250, 266, 289, 323, 330, 340, 358, 391, 409, 415, 492, 515, 527, 568, 595, 661, 694, 739, 754, 774, 799, 806, 817, 864, 877, 887, 924, 942, 975, 980, 992, 1004, 1025, 1044, 1092, 1108, 1111, 1112, 1124, 1168, 1186, 1196, 1210, 1231, 1246, 1275, 1290, 1297, 1311, 1319, 1361, 1362, 1368, 1377, 1389, 1397, 1400, 1418, 1438, 1468, 1475, 1478, 1480, 1481, 1491, 1500, 1504, 1519, 1523, 1604, 1614, 3021, 3037, 3040, 3043, 3065, 3081, 3088, 3089, 3097, 3105, 3111, 3120, 3128, 3142, 3145, 3147, 3155, 3830
Zero-point energy: 8.118 eV
Entropy at 298.15 K (vibrations below 60 cm^-1 counted as 60): 619.5 J/(mol K)
Rotational constants (GHz): 0.514, 0.239, 0.224

C=C[C@@H](OC/C=C/C(F)(F)F)c1ccncc1, C12H12F3NO

Harmonic vibrations (cm^-1): 13, 22, 29, 64, 74, 87, 104, 158, 169, 202, 231, 233, 277, 333, 382, 386, 404, 424, 523, 541, 560, 567, 589, 625, 676, 691, 734, 761, 809, 826, 871, 884, 889, 950, 962, 981, 988, 1002, 1006, 1007, 1019, 1030, 1049, 1088, 1102, 1140, 1176, 1176, 1184, 1229, 1240, 1254, 1276, 1297, 1308, 1322, 1326, 1342, 1360, 1382, 1435, 1445, 1451, 1506, 1528, 1615, 1645, 1694, 1747, 2971, 2982, 3014, 3160, 3170, 3173, 3176, 3186, 3186, 3201, 3220, 3259
Zero-point energy: 6.019 eV
Entropy at 298.15 K (vibrations below 60 cm^-1 counted as 60): 540.5 J/(mol K)
Rotational constants (GHz): 0.824, 0.199, 0.182

N[C@@H]1CC[C@H]1Cc1ccccc1, C11H15N

Harmonic vibrations (cm^-1): 33, 56, 71, 152, 191, 267, 279, 302, 354, 380, 411, 477, 521, 576, 628, 629, 712, 755, 776, 815, 832, 860, 873, 894, 925, 942, 947, 987, 1004, 1007, 1018, 1040, 1050, 1085, 1111, 1128, 1155, 1173, 1181, 1198, 1213, 1231, 1244, 1255, 1259, 1290, 1301, 1334, 1336, 1361, 1388, 1426, 1486, 1488, 1492, 1510, 1532, 1631, 1653, 1660, 3023, 3027, 3039, 3057, 3059, 3074, 3120, 3130, 3167, 3168, 3186, 3194, 3207, 3491, 3576
Zero-point energy: 6.472 eV
Entropy at 298.15 K (vibrations below 60 cm^-1 counted as 60): 432.4 J/(mol K)
Rotational constants (GHz): 1.984, 0.561, 0.513